# Computed electron affinities of radicals (gas phase, 298.15 K, from a machine-learned potential, ±0.6 kcal/mol)

radical	anion	electron affinity (kcal/mol)
N#Cc1ccc(-c2cc([NH])n[nH]2)cc1	N#Cc1ccc(-c2cc([NH-])n[nH]2)cc1	42.7
N#Cc1ccc(C2=CC(N)=N[N]2)cc1	N#Cc1ccc(-c2cc(N)n[n-]2)cc1	66.0
N#Cc1ccc(C2=CC=N[N]2)cc1	N#Cc1ccc(-c2ccn[n-]2)cc1	79.5
N#Cc1ccc(C2=N[N]C([N+](=O)[O-])=C2)cc1	N#Cc1ccc(-c2cc([N+](=O)[O-])[n-]n2)cc1	99.7
N#CC1=N[N]C([N+](=O)[O-])=C1	N#Cc1cc([N+](=O)[O-])[n-]n1	112.2